# Electron affinities of radicals, calculated (gas phase, 298.15 K, machine-learned potential, ±2 kJ/mol)

| radical | anion | electron affinity (kJ/mol) |
| --- | --- | --- |
| O=[N+]([O-])C1=Cc2cccc(Br)c2[N]1 | O=[N+]([O-])c1cc2cccc(Br)c2[n-]1 | 344 |
| O=[N+]([O-])C1=Cc2cccc(CO)c2[N]1 | O=[N+]([O-])c1cc2cccc(CO)c2[n-]1 | 350 |
| O=[N+]([O-])c1cc2cccc([S])c2[nH]1 | O=[N+]([O-])c1cc2cccc([S-])c2[nH]1 | 282 |
| O=[N+]([O-])C1=Cc2cccc(S)c2[N]1 | O=[N+]([O-])c1cc2cccc(S)c2[n-]1 | 332 |
| O=[N+]([O-])c1cccc2c1[N]C(c1ccccc1)=C2 | O=[N+]([O-])c1cccc2cc(-c3ccccc3)[n-]c12 | 313 |
| O=[N+]([O-])c1cccc2c1[N]C(C(F)(F)F)=C2 | O=[N+]([O-])c1cccc2cc(C(F)(F)F)[n-]c12 | 351 |
| [O]Cc1cc2cccc([N+](=O)[O-])c2[nH]1 | O=[N+]([O-])c1cccc2cc(C[O-])[nH]c12 | 272 |
| O=[N+]([O-])c1cccc2c1[N]C(CO)=C2 | O=[N+]([O-])c1cccc2cc(CO)[n-]c12 | 327 |